**Bonds broken and formed, computed (isolated molecules, 298.15 K, bond dissociation enthalpies in kcal/mol, machine-learned potential, ±0.5 kcal/mol)**

CC(C)c1ccc(CO)nn1 + OO (hydrogen peroxide) -> O (water) + CC(C)c1ccc(C(O)O)nn1
Broken: H-C in CC(C)c1ccc(CO)nn1 80.2, O-O in OO (hydrogen peroxide) 50.1
Formed: H-O in O (water) 118.6, C-O in CC(C)c1ccc(C(O)O)nn1 83.3
ΔH = 130.3 - 201.9 = -71.6 kcal/mol

NC(=O)c1cscc1Br + [H][H] (hydrogen) -> NC=O (formamide) + Brc1ccsc1
Broken: C-C in NC(=O)c1cscc1Br 104.2, H-H in [H][H] (hydrogen) 104.1
Formed: C-H in NC=O (formamide) 93.8, C-H in Brc1ccsc1 117.0
ΔH = 208.3 - 210.8 = -2.5 kcal/mol

COc1ccccc1N + S (hydrogen sulfide) -> Nc1ccccc1S + CO (methanol)
Broken: C-O in COc1ccccc1N 102.4, S-H in S (hydrogen sulfide) 90.9
Formed: C-S in Nc1ccccc1S 90.2, O-H in CO (methanol) 104.7
ΔH = 193.3 - 194.9 = -1.6 kcal/mol